Geometry, calculated (isolated molecules, Å, at the energy minimum):

28
C8H16N2O2
C -1.49 -2.78 0.49
H -1.60 -2.26 -1.59
C 0.50 1.26 0.61
O 2.22 1.12 3.64
H 1.26 -0.70 0.21
N 1.51 1.62 1.61
H -1.69 -0.15 -0.28
H 1.90 1.46 -1.00
H 2.46 1.32 1.41
C -0.10 1.55 -1.79
H 0.00 -0.65 1.45
C 0.30 -0.24 0.49
O 0.08 1.23 3.26
H 0.60 -0.43 -2.26
H -0.80 -2.72 1.34
H -1.67 -3.84 0.30
N 1.25 1.28 2.92
H 1.05 2.95 -0.60
H 0.22 1.97 -2.75
H -0.43 1.73 0.94
C 0.93 1.88 -0.71
H 0.04 -2.54 -1.01
H -1.08 -0.16 -2.67
C -0.73 -0.58 -0.59
C -0.32 0.05 -1.92
C -0.92 -2.09 -0.74
H -2.43 -2.33 0.79
H -1.05 2.04 -1.54
SMILES: CC[C@@H]1CCC[C@H](N[N+](=O)[O-])C1

30
C14H15Cl
H 0.26 1.63 1.53
C -0.86 1.75 -1.78
Cl 1.43 -5.35 1.85
C 0.78 2.19 0.76
C -0.14 -1.45 0.17
H 1.88 2.05 -1.05
C 0.84 -3.86 1.21
H 0.66 0.21 -2.06
H -1.11 1.48 -2.80
C 1.42 -3.31 0.07
H 2.25 -3.83 -0.41
C 0.18 0.74 -1.23
H -3.03 1.65 -1.46
H 1.39 -1.70 -1.32
H 1.97 0.61 -0.04
C -0.69 -2.02 1.32
C -0.22 -3.21 1.84
C 0.94 -2.12 -0.44
C -1.90 0.28 -0.22
C -2.10 1.61 -0.89
H -2.16 2.41 -0.14
H -0.46 2.76 -1.79
H -2.68 -0.21 0.35
H 1.43 4.09 0.14
C -0.67 -0.20 -0.40
C 1.30 1.40 -0.40
H 0.52 4.03 1.74
H -0.65 -3.64 2.73
C 0.92 3.51 0.89
H -1.50 -1.51 1.83
SMILES: C=CC[C@@H]1CCC=C1c1ccc(Cl)cc1